# Tautomers, computed (isolated molecules, 298.15 K, machine-learned potential, ±1.9 kJ/mol)

tautomer A: tautomer B, ΔH (A to B) (kJ/mol), ΔG (A to B) (kJ/mol)
CN(C)c1cc(C2CC2)[nH]n1: CN(C)c1cc(C2CC2)n[nH]1, 7, 7
CN(C)C1=CC(=CO)N=N1: CN(C)c1cc(C=O)[nH]n1, -91, -93
CN(C)C1=CC(C=O)N=N1: CN(C)c1cc(C=O)[nH]n1, -122, -121
CN(C)c1cc(C=O)n[nH]1: CN(C)c1cc(C=O)[nH]n1, -9, -9
CN(C)c1cc(C=O)[nH]n1: CN(C)c1cc(C=O)n[nH]1, 9, 9
CN(C)C1=CC(=CO)N=N1: CN(C)c1cc(C=O)n[nH]1, -82, -83
CN(C)C1=CC(C=O)N=N1: CN(C)c1cc(C=O)n[nH]1, -113, -112